**Bond lengths and angles of C[Si](C)(C)C/N=C/S(C)(=O)=O, computed (gas phase, atoms numbered as in the SMILES, hydrogens last)**

| bond | length (Å) |
| --- | --- |
| C1-Si2 | 1.864 |
| Si2-C3 | 1.863 |
| Si2-C4 | 1.865 |
| Si2-C5 | 1.901 |
| C5-N6 | 1.448 |
| N6=C7 | 1.261 |
| C7-S8 | 1.773 |
| S8-C9 | 1.760 |
| S8=O10 | 1.433 |
| S8=O11 | 1.435 |

| angle | value (degrees) |
| --- | --- |
| C1-Si2-C3 | 110.8 |
| C1-Si2-C4 | 111.0 |
| C1-Si2-C5 | 107.8 |
| C3-Si2-C4 | 111.0 |
| C3-Si2-C5 | 108.8 |
| C4-Si2-C5 | 107.3 |
| Si2-C5-N6 | 109.1 |
| C5-N6-C7 | 118.2 |
| N6-C7-S8 | 120.4 |
| C7-S8-C9 | 104.2 |
| C7-S8-O10 | 107.2 |
| C7-S8-O11 | 106.7 |
| C9-S8-O10 | 109.1 |
| C9-S8-O11 | 108.9 |